**Acidities, calculated (isolated molecules, 298.15 K, ±2 kJ/mol)**

Nc1coc(C(=O)O)n1

ion formed: atom; deprotonation enthalpy (kJ/mol)
- Nc1coc(C(=O)[O-])n1: O; 1408.7
- [NH-]c1coc(C(=O)O)n1: N; 1480.8

O=C(Nc1nnon1)c1cc(O)cc([N+](=O)[O-])c1C(F)(F)F

- O=C(Nc1nnon1)c1cc([O-])cc([N+](=O)[O-])c1C(F)(F)F: O; 1305.8
- O=C([N-]c1nnon1)c1cc(O)cc([N+](=O)[O-])c1C(F)(F)F: N; 1322.2

CCOC(=O)C(O)c1ccccc1

- CCOC(=O)[C-](O)c1ccccc1: C; 1479.3
- CCOC(=O)C([O-])c1ccccc1: O; 1520.4

CC(=O)C1CCC(CO)CC1

- [CH2-]C(=O)C1CCC(CO)CC1: C; 1519.8
- CC(=O)[C-]1CCC(CO)CC1: C; 1525.7
- CC(=O)C1CCC(C[O-])CC1: O; 1552.3

COc1cccc2cc(F)[nH]c12

- COc1cccc2cc(F)[n-]c12: N; 1419.8

C=Cc1ccc2c(c1SC)NCCC2

- C=Cc1ccc2c(c1SC)[N-]CCC2: N; 1512.9

CC(=O)OCOC(=O)CC#N

- CC(=O)OCOC(=O)[CH-]C#N: C; 1393.3
- [CH2-]C(=O)OCOC(=O)CC#N: C; 1488.7

CC(=O)OCCC(CC=O)C(F)(F)F

- CC(=O)OCCC([CH-]C=O)C(F)(F)F: C; 1441.3
- [CH2-]C(=O)OCCC(CC=O)C(F)(F)F: C; 1507.5

CC(CCF)C(N)=O

- CC(CCF)C([NH-])=O: N; 1487.6
- C[C-](CCF)C(N)=O: C; 1553.1

SN1CCCCC1

- [S-]N1CCCCC1: S; 1481.5